## Geometry (calculated, gas phase, Å, at the energy minimum)

16
C4H9NOSi
H 0.54 1.09 2.27
H 2.41 -0.07 1.28
H 0.74 -1.30 2.52
H -1.78 -1.35 1.08
O 0.08 0.69 -0.84
C -0.10 -0.41 0.07
C -2.48 0.39 0.15
H 0.21 -1.34 -0.42
H -2.26 1.25 -0.46
H 2.59 -0.24 -2.45
H -3.50 0.25 0.49
N 1.90 -0.38 -1.72
C -1.54 -0.49 0.46
Si 0.98 -0.16 1.62
H 1.12 1.47 -2.34
C 1.10 0.59 -1.70
SMILES: C=C[C@H]([SiH3])OC=N

22
C9H10F2O
C 3.28 -0.89 -0.62
H 0.45 -1.48 -4.28
F -1.95 3.83 1.38
F -3.61 2.44 1.64
H 4.32 -0.69 -0.54
C 0.90 -1.41 -3.30
H -0.18 -1.34 1.69
C 0.10 -0.37 1.25
C 0.15 -1.48 -2.20
H -0.64 0.80 2.94
C 0.66 -1.40 -0.79
H 0.47 -2.36 -0.29
C -2.27 2.60 1.87
C 2.11 -1.13 -0.71
H 1.97 -1.26 -3.24
O -0.10 -0.39 -0.14
H -2.12 2.62 2.95
C -1.50 1.54 1.18
C -0.71 0.71 1.86
H 1.16 -0.21 1.49
H -0.92 -1.62 -2.27
H -1.60 1.48 0.11
SMILES: C#C[C@H](C=C)OC/C=C/C(F)F

26
C11H14O
C 0.15 1.40 -0.90
C 0.34 -0.91 1.74
H 1.43 -0.85 -0.73
H -0.80 -3.25 2.52
C 1.38 -0.18 1.32
O 1.53 1.22 -0.66
H 1.86 3.54 -1.07
C -1.11 -3.01 1.51
H -2.73 -1.86 0.53
H -1.09 -0.86 -3.61
H 0.11 -0.90 2.80
H 0.57 4.79 -1.55
H -0.36 -1.76 -0.15
H -2.31 -1.27 2.20
C -0.55 -1.74 0.92
H -0.41 1.15 0.01
H 1.93 0.41 2.04
C -0.74 -0.23 -2.84
H 2.93 -0.12 -0.15
C -0.34 0.51 -1.97
H -1.14 3.06 -1.49
C 1.85 -0.06 -0.10
H -1.23 -3.86 0.86
C 0.83 3.77 -1.29
C -2.00 -1.83 1.32
C -0.11 2.83 -1.25
SMILES: C#C[C@H](C=C)OC/C=C\C1CC1